## Calculated conformers (gas phase, atoms numbered as in the SMILES, hydrogens last, from a machine-learned potential, ±0.1 kcal/mol)

### C#CC(C)(C)CO

conformer: shape, energy above the lowest (kcal/mol)
1: C2-C3-C6-O7 -58°; C3-C6-O7-H17 59°, 0.00
2: C2-C3-C6-O7 -179°; C3-C6-O7-H17 -77°, 1.46
3: C2-C3-C6-O7 -61°; C3-C6-O7-H17 -69°, 2.54
4: C2-C3-C6-O7 65°; C3-C6-O7-H17 -170°, 2.58

### C#CC(C)(C)COC

1: C2-C3-C6-O7 180°; C3-C6-O7-C8 179°, 0.00
2: C2-C3-C6-O7 64°; C3-C6-O7-C8 -176°, 0.96
3: C2-C3-C6-O7 -77°; C3-C6-O7-C8 78°, 2.04
4: C2-C3-C6-O7 -62°; C3-C6-O7-C8 -117°, 3.18

### C#CCC(C)(C)Br

1: C2-C3-C4-C5 63°, 0.00
2: C2-C3-C4-C5 178°, 0.93